Calculated positions (Å), molecules relaxed and distorted. Atoms in the order of the SMILES, hydrogens last

# CN(C)[C@H](C[C@H]1CO1)C(=O)O

49.4 kJ/mol higher:
24
positions
C 2.008 -1.175 -0.156
N 0.905 -1.024 0.843
C 1.311 -0.161 1.899
C -0.350 -0.587 0.213
C -0.436 0.854 -0.197
C -1.409 1.068 -1.369
C -1.138 2.018 -2.476
O -1.001 0.568 -2.603
C -1.507 -0.966 1.107
O -2.620 -0.368 1.092
O -1.286 -1.995 1.861
H 2.836 -1.579 0.412
H 1.659 -1.890 -0.899
H 2.288 -0.242 -0.605
H 2.124 -0.569 2.446
H 0.475 0.013 2.596
H 1.640 0.883 1.552
H -0.463 -1.177 -0.691
H 0.540 1.247 -0.604
H -0.696 1.543 0.656
H -2.455 0.897 -1.119
H -0.193 2.509 -2.489
H -1.933 2.380 -3.062
H -0.307 -2.256 1.734

Relaxed:
24
positions
C 1.981 -1.184 -0.124
N 0.897 -1.001 0.829
C 1.302 -0.111 1.913
C -0.347 -0.571 0.185
C -0.428 0.898 -0.239
C -1.416 1.085 -1.353
C -1.127 1.972 -2.476
O -0.988 0.554 -2.617
C -1.521 -0.960 1.086
O -2.575 -0.383 1.097
O -1.279 -2.036 1.842
H 2.847 -1.586 0.399
H 1.677 -1.892 -0.893
H 2.279 -0.247 -0.611
H 2.127 -0.567 2.454
H 0.473 0.029 2.607
H 1.626 0.871 1.553
H -0.453 -1.185 -0.714
H 0.552 1.217 -0.599
H -0.706 1.526 0.607
H -2.450 0.871 -1.114
H -0.195 2.522 -2.484
H -1.941 2.407 -3.041
H -0.332 -2.229 1.695

# CP(C)COCOCC(F)F

109.8 kJ/mol higher:
24
positions
C -0.359 2.126 -2.289
P -0.875 2.244 -0.558
C 0.782 2.107 0.219
C -1.300 0.401 -0.275
O -0.328 -0.423 -0.729
C -0.709 -1.835 -0.589
O -0.804 -2.204 0.730
C 0.400 -2.450 1.398
C 1.101 -1.101 1.835
F 0.278 -0.474 2.742
F 2.117 -1.482 2.602
H 0.316 1.322 -2.472
H -1.200 2.015 -2.958
H 0.043 3.022 -2.636
H 1.294 3.204 0.156
H 0.662 2.015 1.327
H 1.448 1.466 -0.241
H -1.501 0.391 0.759
H -2.297 0.255 -0.805
H 0.016 -2.334 -1.068
H -1.662 -1.902 -1.006
H 1.061 -3.001 0.756
H 0.148 -2.944 2.316
H 1.382 -0.440 1.046

Relaxed:
24
positions
C -0.339 2.131 -2.327
P -0.849 2.223 -0.567
C 0.803 2.224 0.233
C -1.330 0.469 -0.291
O -0.331 -0.456 -0.724
C -0.740 -1.785 -0.581
O -0.855 -2.197 0.751
C 0.374 -2.422 1.402
C 1.073 -1.153 1.838
F 0.254 -0.419 2.635
F 2.152 -1.515 2.586
H 0.355 1.312 -2.504
H -1.218 2.001 -2.957
H 0.134 3.073 -2.605
H 1.249 3.211 0.116
H 0.690 2.030 1.300
H 1.468 1.481 -0.205
H -1.536 0.333 0.774
H -2.262 0.284 -0.839
H 0.008 -2.384 -1.105
H -1.731 -1.931 -1.014
H 1.061 -2.987 0.764
H 0.160 -3.004 2.297
H 1.411 -0.518 1.024

# COc1ccc([C@](O)(C#N)CN(C)C)cc1

Relaxed:
32
positions
C -0.494 -0.895 -5.333
O -1.463 -0.863 -4.303
C -1.059 -0.394 -3.095
C 0.226 0.059 -2.816
C 0.526 0.529 -1.539
C -0.436 0.546 -0.539
C -0.094 0.968 0.876
O -1.241 1.438 1.535
C 0.930 2.046 0.832
N 1.743 2.868 0.802
C 0.443 -0.252 1.661
N 0.436 0.007 3.094
C 1.706 0.547 3.570
C 0.090 -1.189 3.849
C -1.723 0.089 -0.829
C -2.033 -0.374 -2.095
H -1.001 -1.287 -6.209
H -0.115 0.104 -5.550
H 0.339 -1.549 -5.071
H 0.995 0.065 -3.572
H 1.523 0.900 -1.339
H -1.052 1.269 2.474
H -0.257 -1.059 1.447
H 1.430 -0.545 1.280
H 2.521 -0.180 3.447
H 1.616 0.789 4.627
H 1.964 1.453 3.030
H 0.039 -0.940 4.907
H -0.884 -1.557 3.533
H 0.829 -1.990 3.719
H -2.481 0.118 -0.060
H -3.028 -0.720 -2.334

57.9 kJ/mol higher:
32
positions
C -0.487 -0.892 -5.310
O -1.457 -0.853 -4.308
C -1.061 -0.380 -3.092
C 0.224 0.076 -2.825
C 0.555 0.544 -1.517
C -0.420 0.549 -0.561
C -0.100 0.958 0.908
O -1.226 1.456 1.571
C 0.940 2.040 0.885
N 1.712 2.866 0.822
C 0.422 -0.253 1.652
N 0.395 -0.008 3.115
C 1.707 0.554 3.582
C 0.129 -1.168 3.861
C -1.728 0.093 -0.814
C -2.009 -0.374 -2.080
H -0.988 -1.298 -6.213
H -0.090 0.126 -5.542
H 0.355 -1.566 -5.073
H 0.989 0.068 -3.608
H 1.546 0.886 -1.377
H -1.038 1.240 2.484
H -0.249 -1.019 1.430
H 1.436 -0.551 1.249
H 2.531 -0.182 3.454
H 1.628 0.772 4.591
H 1.988 1.418 3.029
H 0.051 -0.951 4.958
H -0.914 -1.540 3.505
H 0.867 -2.007 3.694
H -2.497 0.119 -0.090
H -3.038 -0.743 -2.325